A distorted molecule: calculated positions (Å) and forces (eV/Å, ±0.009); atoms in the order of the SMILES, hydrogens last

COC(=O)CCC(=O)C(=O)O:

Energy above the relaxed shape: 2.043 eV

atom,x (Å),y (Å),z (Å),Fx (eV/Å),Fy (eV/Å),Fz (eV/Å)
C1,-1.300,-1.411,-1.508,-0.023,-0.010,-0.002
O2,-0.985,-0.496,-0.448,-0.002,0.016,0.024
C3,-0.927,-1.047,0.779,0.320,0.089,-0.215
O4,-1.197,-2.195,1.008,0.002,0.150,0.100
C5,-0.466,-0.032,1.792,-2.446,0.602,0.562
C6,0.703,0.773,1.477,6.036,-7.793,-1.448
C7,0.857,1.366,0.189,-1.397,1.859,-0.505
O8,0.337,2.459,0.134,-0.046,1.446,-1.419
C9,1.479,0.801,-1.098,0.258,-0.466,0.327
O10,2.081,-0.234,-1.139,-0.063,0.078,-0.057
O11,1.274,1.587,-2.151,-0.057,0.020,0.182
H12,-0.532,-2.176,-1.574,0.015,-0.012,0.008
H13,-2.265,-1.876,-1.326,0.006,0.008,-0.003
H14,-1.322,-0.812,-2.410,-0.003,0.010,-0.009
H15,-1.188,0.785,1.829,-1.185,-0.471,0.264
H16,-0.434,-0.520,2.760,0.216,0.131,-0.039
H17,1.248,1.185,2.244,0.385,1.782,1.726
H18,1.639,-0.272,1.306,-1.996,2.512,0.495
H19,0.781,2.358,-1.822,-0.019,0.052,0.007

Bond to hydrogen, length, relaxed length, force on H away from its neighbour:
C1–H12 1.086 1.086 0.019
C1–H13 1.087 1.087 -0.009
C1–H14 1.083 1.083 0.013
C5–H15 1.091 1.091 0.440
C5–H16 1.085 1.085 -0.087
C6–H17 1.027 1.089 2.208
C6–H18 1.413 1.088 -3.239
O11–H19 0.972 0.972 0.053